## Conformers of C[S@@](=O)[C@H]1C=C[C@@H]([N+](=O)[O-])C=C1, calculated (gas phase, atoms numbered as in the SMILES, hydrogens last, from a machine-learned potential, ±0.4 kJ/mol)

conformer: shape, relative energy (kJ/mol)
- 1: C1-S2-C4-C5 -58°; C6-C7-N8-O9 101°, 0.00
- 2: C1-S2-C4-C5 62°; C6-C7-N8-O9 13°, 10.67
- 3: C1-S2-C4-C5 -177°; C6-C7-N8-O9 -29°, 15.93